Computed positions (Å), a relaxed molecule. Atoms in the order of the SMILES, hydrogens last

C=CCO[C@@H](C=C)P(C)C

Bonds of each atom but hydrogen, with their lengths:
C1: C2 1.330, H11 1.080, H12 1.081
C2: C1 1.330, C3 1.493, H13 1.084
C3: C2 1.493, O4 1.412, H14 1.098, H15 1.096
O4: C3 1.412, C5 1.413
C5: O4 1.413, C6 1.499, P8 1.865, H16 1.100
C6: C5 1.499, C7 1.333, H17 1.083
C7: C6 1.333, H18 1.081, H19 1.080
P8: C5 1.865, C9 1.836, C10 1.833
C9: P8 1.836, H20 1.090, H21 1.089, H22 1.090
C10: P8 1.833, H23 1.090, H24 1.090, H25 1.089

Double bonds: C1=C2, C6=C7

atom	x (Å)	y (Å)	z (Å)
C1	-1.736	-0.650	2.424
C2	-0.703	0.126	2.740
C3	0.323	0.609	1.769
O4	-0.017	0.202	0.460
C5	1.013	0.452	-0.475
C6	2.067	-0.614	-0.472
C7	1.946	-1.783	0.157
P8	0.312	0.626	-2.195
C9	-0.947	1.915	-1.844
C10	-0.763	-0.858	-2.218
H11	-1.894	-0.979	1.408
H12	-2.442	-0.966	3.179
H13	-0.555	0.451	3.763
H14	0.389	1.704	1.810
H15	1.307	0.214	2.047
H16	1.483	1.423	-0.261
H17	2.953	-0.396	-1.056
H18	1.062	-2.013	0.735
H19	2.729	-2.525	0.104
H20	-1.569	1.642	-0.992
H21	-1.574	2.045	-2.725
H22	-0.452	2.865	-1.644
H23	-1.358	-0.844	-3.131
H24	-1.426	-0.885	-1.353
H25	-0.147	-1.756	-2.227